# Isomers, calculated (gas phase, 298.15 K)

## C6H5F3OS (±0.5 kcal/mol)

isomer	ΔH relative to the lowest isomer listed (kcal/mol)
COc1ccc(C(F)(F)F)s1	0.0
CSc1ccoc1C(F)(F)F	3.6
C#CCOC(=S)CC(F)(F)F	34.2

## C18H28ClNO (±0.3 kcal/mol)

isomer	ΔH relative to the lowest isomer listed (kcal/mol)
COc1cc(Cl)ccc1CCC[C@H]1CCCC[C@H](N)CC1	0.0
COc1cc(Cl)ccc1CCC[C@H]1CCCC[C@@H](N)CC1	0.7

## C13H17NO2S (±0.3 kcal/mol)

isomer	ΔH relative to the lowest isomer listed (kcal/mol)
O=C(Oc1cccs1)N1CC[C@H]2CCCC[C@H]21	0.0
O=C(Oc1cccs1)N1CC[C@H]2CCCC[C@@H]21	1.0

## C6H7ClF2O2 (±0.2 kcal/mol)

isomer	ΔH relative to the lowest isomer listed (kcal/mol)
O=C(/C=C(\O)CCl)CC(F)F	0.0
O=C(/C=C(/O)CCl)CC(F)F	7.3

## C8H8N2O3 (±0.6 kcal/mol)

isomer	ΔH relative to the lowest isomer listed (kcal/mol)
COC(=O)c1cc(C(C)=O)ncn1	0.0
COC(=O)c1ccncc1/C=N/O	36.0
CNc1ccc(C=O)cc1[N+](=O)[O-]	61.8
C#C[C@H](CC(N)=O)Oc1ccon1	70.4
C=Cc1c(NO)cccc1[N+](=O)[O-]	110.7

## C16H24N2OS (±0.3 kcal/mol)

isomer	ΔH relative to the lowest isomer listed (kcal/mol)
O=C(N[C@H]1CCCc2cscc2C1)[C@@H]1CCCNCC1	0.0
O=C(N[C@H]1CCCc2cscc2C1)[C@H]1CCCNCC1	2.8

## C7H15BrN2O (±0.2 kcal/mol)

isomer	ΔH relative to the lowest isomer listed (kcal/mol)
CO[C@H]1CCCC[C@@]1(Br)NN	0.0
CO[C@H]1CCCC[C@]1(Br)NN	0.9

## C12H23NO (±0.2 kcal/mol)

isomer	ΔH relative to the lowest isomer listed (kcal/mol)
CC(C)(C)[C@H]1CC[C@@H]2CCCO[C@@H]2N1	0.0
CC(C)(C)[C@H]1CC[C@@H]2CCCO[C@H]2N1	1.2
CC(C)(C)[C@H]1CC[C@H]2CCCO[C@@H]2N1	6.7
CC(C)(C)[C@H]1CC[C@H]2CCCO[C@H]2N1	7.9